Computed enthalpies of isomers (gas phase, 298.15 K)

**C11H14N2O2S (±3 kJ/mol)**

isomer	relative enthalpy (kJ/mol)
O=C(O[C@H]1CC[C@@H]2SCC[C@H]12)c1cn[nH]c1	0.0
C=C[C@H]1NCCc2cc(S(N)(=O)=O)ccc21	78.2

**C12H11N5O3 (±4 kJ/mol)**

isomer	relative enthalpy (kJ/mol)
C=CN(C#N)c1cnc2c(c1)[C@H](C(N)=O)[C@@H](C(=O)O)N2	0.0
O=C(O)Nc1cc(NO)nc(/C=C/c2cccnc2)n1	46.1
O=C(NC(=O)[C@H]1CCc2cnccc2C1)c1nnno1	134.3
COC(=O)n1cc(/N=N/c2cccnn2)c2c1CCO2	328.1

**C7H9F3O2 (±0.9 kJ/mol)**

isomer	relative enthalpy (kJ/mol)
OC/C=C/[C@H]1C[C@H]1OC(F)(F)F	0.0
OC/C=C/[C@H]1C[C@@H]1OC(F)(F)F	0.1
OC/C=C\[C@H]1C[C@@H]1OC(F)(F)F	5.9
OC/C=C\[C@H]1C[C@H]1OC(F)(F)F	8.0